Acidities of C=CCN=CCCO, computed (gas phase, 298.15 K, ±1.9 kJ/mol):

ion formed	atom	deprotonation enthalpy (kJ/mol)
C=CCN=CCC[O-]	O	1561